Geometry and vibrations (calculated, gas phase, Å, at the energy minimum)

**COC(=O)/C(=N/c1c(F)ncnc1C(F)F)[C@H]1O[C@@H]2CCC[C@@H]21, C14H14F3N3O3**

Frequencies (harmonic, cm-1): 18, 36, 40, 45, 54, 62, 69, 90, 96, 140, 154, 161, 170, 195, 223, 239, 282, 289, 316, 332, 348, 358, 414, 419, 470, 491, 559, 570, 579, 586, 606, 647, 672, 680, 737, 764, 801, 826, 834, 837, 867, 873, 884, 905, 929, 940, 959, 964, 983, 987, 1044, 1049, 1058, 1069, 1090, 1112, 1138, 1144, 1155, 1185, 1191, 1200, 1215, 1224, 1232, 1251, 1272, 1294, 1301, 1307, 1325, 1326, 1343, 1351, 1366, 1368, 1387, 1398, 1408, 1453, 1473, 1483, 1493, 1494, 1498, 1505, 1510, 1600, 1636, 1739, 1768, 3041, 3045, 3048, 3058, 3068, 3102, 3109, 3111, 3120, 3128, 3133, 3151, 3190, 3213
Zero-point energy: 175.1 kcal/mol
Entropy at 298.15 K (vibrations below 60 cm^-1 counted as 60): 629.5 J/(mol K)
Rotational constants (GHz): 0.303, 0.246, 0.190

37
COC(=O)/C(=N/c1c(F)ncnc1C(F)F)[C@H]1O[C@@H]2CCC[C@@H]21
N 0.111 2.254 3.399
N 1.450 -0.261 1.107
H 3.813 -4.008 0.282
H -4.314 -0.342 -1.973
H -3.595 -0.641 -0.396
H -2.275 -2.113 -1.865
C -2.231 -1.038 -2.035
N 1.438 3.356 1.769
H -2.220 -0.870 -3.113
H 2.784 3.261 -0.297
O -1.253 0.590 0.457
C 1.120 0.987 1.638
H -3.389 1.797 -0.597
C -1.406 0.993 -0.935
F -0.229 0.040 3.287
H -0.087 -0.495 -2.027
C 1.098 -2.352 0.010
C 0.680 3.337 2.853
H -0.759 1.838 -1.163
C 0.335 1.129 2.787
O 0.370 -3.078 -0.626
C 2.523 2.233 -0.056
H 2.166 -4.705 0.294
F 1.860 1.689 -1.118
F 3.657 1.513 0.107
C -3.393 -0.264 -1.399
C 1.666 2.177 1.177
C 0.627 -0.997 0.483
H -1.434 -1.506 0.468
C -0.985 -0.413 -1.421
C -2.861 1.169 -1.313
O 2.342 -2.636 0.360
H 2.791 -3.950 -1.183
C 2.802 -3.916 -0.097
H 0.497 4.279 3.348
H -2.908 1.650 -2.293
C -0.792 -0.710 0.080

**COC(=O)/C(=N\c1c(F)ncnc1C(F)F)[C@H]1O[C@H]2CCC[C@H]21, C14H14F3N3O3**

Frequencies (harmonic, cm-1): 25, 35, 53, 56, 64, 72, 82, 88, 102, 139, 153, 165, 174, 189, 223, 228, 280, 288, 324, 341, 366, 383, 407, 421, 486, 516, 540, 565, 573, 584, 625, 635, 654, 679, 701, 762, 797, 818, 838, 842, 861, 864, 889, 898, 907, 935, 953, 971, 980, 1022, 1040, 1049, 1059, 1084, 1099, 1104, 1139, 1142, 1167, 1184, 1201, 1207, 1212, 1227, 1242, 1258, 1278, 1293, 1295, 1314, 1323, 1326, 1331, 1340, 1355, 1368, 1388, 1392, 1408, 1449, 1474, 1478, 1491, 1496, 1497, 1504, 1510, 1601, 1635, 1718, 1790, 3018, 3040, 3044, 3058, 3070, 3087, 3108, 3117, 3129, 3133, 3155, 3155, 3191, 3215
Zero-point energy: 175.2 kcal/mol
Entropy at 298.15 K (vibrations below 60 cm^-1 counted as 60): 624.8 J/(mol K)
Rotational constants (GHz): 0.377, 0.246, 0.173

37
COC(=O)/C(=N\c1c(F)ncnc1C(F)F)[C@H]1O[C@H]2CCC[C@H]21
H 1.877 -1.093 -3.073
C 1.124 0.366 1.889
O -2.528 -0.724 1.167
C -0.323 -0.678 0.392
H -0.121 0.900 -1.912
C 1.781 1.873 4.015
H -1.446 -2.469 -3.216
H -1.682 0.171 -3.663
C 2.735 1.783 0.530
C 0.304 -1.891 -1.880
O -1.510 1.285 1.099
H -0.390 -0.693 -4.507
N 0.899 0.891 4.219
C -3.707 -0.079 1.670
H 0.758 -2.874 -1.948
H -0.817 -2.657 -0.136
C -0.614 -1.713 -0.653
C 1.245 -0.749 -2.251
N 0.862 -0.501 0.821
C 0.596 0.180 3.170
H 0.849 1.100 -3.361
C -1.515 0.095 0.915
C 2.042 1.410 1.813
H -4.049 0.668 0.958
O -1.733 -1.331 -1.475
F -0.282 -0.801 3.348
H -4.440 -0.867 1.787
H -3.492 0.397 2.623
C 0.324 0.366 -2.753
H 1.895 -0.446 -1.436
F 3.526 0.766 0.106
C -0.991 -1.632 -2.688
H 3.346 2.670 0.673
F 1.830 2.021 -0.451
H 2.040 2.478 4.872
N 2.364 2.170 2.863
C -0.760 -0.392 -3.524